Computed enthalpies of homolysis of CN(C)C1CCC=CC1c1ccc(Cl)cc1 (gas phase, 298.15 K, from a machine-learned potential, ±0.6 kcal/mol)

bond: radicals formed | enthalpy of homolysis (kcal/mol)
C-H: CN(C)C1CCC=CC1c1c[c]c(Cl)cc1 + [H] | 114.1
C-H: CN(C)C1CCC=CC1c1[c]cc(Cl)cc1 + [H] | 112.8
C-H: CN(C)C1CCC=[C]C1c1ccc(Cl)cc1 + [H] | 109.7
C-H: CN(C)C1CC[C]=CC1c1ccc(Cl)cc1 + [H] | 109.6
C-H: CN(C)C1[CH]CC=CC1c1ccc(Cl)cc1 + [H] | 99.5
C-Cl: CN(C)C1CCC=CC1c1cc[c]cc1 + [Cl] | 97.4
C-H: CN(C)[C]1CCC=CC1c1ccc(Cl)cc1 + [H] | 92.8
C-H: [CH2]N(C)C1CCC=CC1c1ccc(Cl)cc1 + [H] | 91.1
C-C: CN(C)C1[CH]C=CCC1 + Clc1cc[c]cc1 | 87.7
C-H: CN(C)C1C[CH]C=CC1c1ccc(Cl)cc1 + [H] | 84.2
C-H: CN(C)C1CCC=C[C]1c1ccc(Cl)cc1 + [H] | 78.4
C-N: C[N]C + Clc1ccc(C2[CH]CCC=C2)cc1 | 78.1
C-N: [CH3] + C[N]C1CCC=CC1c1ccc(Cl)cc1 | 75.8